Weakest bonds, computed (gas phase, 298.15 K, from a machine-learned potential, ±0.5 kcal/mol):

| molecule | weakest bond | bond dissociation enthalpy (kcal/mol) |
| --- | --- | --- |
| N#CC1CC(=O)N([N+](=O)[O-])C1 | N-N | 44.8 |
| Nc1ccc(COO)cc1 | O-O | 45.2 |